## Tautomeric equilibria, calculated (isolated molecules, 298.15 K, ±0.02 eV)

{"tautomer_a": "CC(=O)OCC(C)(C)S(C)(=O)=O", "tautomer_b": "C=C(O)OCC(C)(C)S(C)(=O)=O", "delta_h_a_to_b_ev": 1.104, "delta_g_a_to_b_ev": 1.130}
{"tautomer_a": "CC(C)C1CC(S)C(=O)O1", "tautomer_b": "CC(C)C1C=C(S)C(O)O1", "delta_h_a_to_b_ev": 0.994, "delta_g_a_to_b_ev": 0.976}
{"tautomer_a": "CC(C)C1CC(S)C(=O)O1", "tautomer_b": "CC(C)C1CC(S)=C(O)O1", "delta_h_a_to_b_ev": 0.877, "delta_g_a_to_b_ev": 0.877}
{"tautomer_a": "CC(C)C1CC(S)C(=O)O1", "tautomer_b": "CC(C)C1CC(=S)C(O)O1", "delta_h_a_to_b_ev": 1.100, "delta_g_a_to_b_ev": 1.097}
{"tautomer_a": "CC(=O)OC1CC(N(C)C)C(=O)O1", "tautomer_b": "C=C(O)OC1CC(N(C)C)C(=O)O1", "delta_h_a_to_b_ev": 1.112, "delta_g_a_to_b_ev": 1.147}
{"tautomer_a": "CC(=O)OC1CC(N(C)C)C(=O)O1", "tautomer_b": "CC(=O)OC1CC(N(C)C)=C(O)O1", "delta_h_a_to_b_ev": 1.048, "delta_g_a_to_b_ev": 1.017}
{"tautomer_a": "CC(=O)OC1CC(N(C)C)C(=O)O1", "tautomer_b": "C=C(O)OC1CC(N(C)C)=C(O)O1", "delta_h_a_to_b_ev": 2.036, "delta_g_a_to_b_ev": 2.044}
{"tautomer_a": "CC(C)(C)c1ccccc1S", "tautomer_b": "CC(C)(C)C1=CC=CCC1=S", "delta_h_a_to_b_ev": 1.063, "delta_g_a_to_b_ev": 1.070}